Conformers (calculated, gas phase, atoms numbered as in the SMILES, hydrogens last, from a machine-learned potential, ±0.4 kJ/mol)

**C=C/C=C(/C=O)C(=O)CN**

conformer: shape | relative energy (kJ/mol)
1: C1-C2-C3-C4 -179°; C3-C4-C5-O6 178°; C3-C4-C7-O8 -39°; C4-C7-C9-N10 -177°; C7-C9-N10-H18 50° | 0.0
2: C1-C2-C3-C4 179°; C3-C4-C5-O6 -179°; C3-C4-C7-O8 35°; C4-C7-C9-N10 171°; C7-C9-N10-H18 60° | 0.1
3: C1-C2-C3-C4 -180°; C3-C4-C5-O6 176°; C3-C4-C7-O8 -38°; C4-C7-C9-N10 104°; C7-C9-N10-H18 53° | 3.3
4: C1-C2-C3-C4 -179°; C3-C4-C5-O6 -178°; C3-C4-C7-O8 -35°; C4-C7-C9-N10 -42°; C7-C9-N10-H18 -49° | 4.0
5: C1-C2-C3-C4 179°; C3-C4-C5-O6 -171°; C3-C4-C7-O8 38°; C4-C7-C9-N10 41°; C7-C9-N10-H18 -153° | 4.2

**C=C/C=C(\C=O)C(=O)CN**

1: C1-C2-C3-C4 -179°; C3-C4-C5-O6 -1°; C3-C4-C7-O8 180°; C4-C7-C9-N10 -180°; C7-C9-N10-H18 60° | 0.0
2: C1-C2-C3-C4 180°; C3-C4-C5-O6 177°; C3-C4-C7-O8 -12°; C4-C7-C9-N10 -173°; C7-C9-N10-H18 56° | 2.2
3: C1-C2-C3-C4 179°; C3-C4-C5-O6 176°; C3-C4-C7-O8 -18°; C4-C7-C9-N10 -164°; C7-C9-N10-H18 -152° | 3.7
4: C1-C2-C3-C4 180°; C3-C4-C5-O6 -171°; C3-C4-C7-O8 19°; C4-C7-C9-N10 -91°; C7-C9-N10-H18 -52°; hydrogen bond N10-H···O6 2.26 Å | 6.2

**C=C/C=C(\C=O)C(=O)OC(F)(F)F**

1: C1-C2-C3-C4 179°; C3-C4-C5-O6 -1°; C3-C4-C7-O8 178°; C4-C7-O9-C10 179°; C7-O9-C10-F11 -180° | 0.0
2: C1-C2-C3-C4 -180°; C3-C4-C5-O6 -2°; C3-C4-C7-O8 2°; C4-C7-O9-C10 -180°; C7-O9-C10-F11 -180° | 2.9
3: C1-C2-C3-C4 180°; C3-C4-C5-O6 160°; C3-C4-C7-O8 -28°; C4-C7-O9-C10 180°; C7-O9-C10-F11 -179° | 15.3

**C=C/C=C(\C=O)C(=O)S(C)(=O)=O**

1: C1-C2-C3-C4 180°; C3-C4-C5-O6 1°; C3-C4-C7-O8 -179°; C4-C7-S9-C10 -180° | 0.0
2: C1-C2-C3-C4 -180°; C3-C4-C5-O6 12°; C3-C4-C7-O8 -1°; C4-C7-S9-C10 177° | 7.3
3: C1-C2-C3-C4 -180°; C3-C4-C5-O6 160°; C3-C4-C7-O8 -47°; C4-C7-S9-C10 113° | 20.2
4: C1-C2-C3-C4 -179°; C3-C4-C5-O6 -161°; C3-C4-C7-O8 26°; C4-C7-S9-C10 146° | 24.0

**C=C/C=C(/C=O)C(=O)[N+](=O)[O-]**

1: C1-C2-C3-C4 -179°; C3-C4-C5-O6 169°; C3-C4-C7-O8 -36°; C4-C7-N9-O10 145° | 0.0
2: C1-C2-C3-C4 -180°; C3-C4-C5-O6 -6°; C3-C4-C7-O8 -21°; C4-C7-N9-O10 139° | 2.8
3: C1-C2-C3-C4 -179°; C3-C4-C5-O6 -2°; C3-C4-C7-O8 -157°; C4-C7-N9-O10 -119° | 5.2
4: C1-C2-C3-C4 41°; C3-C4-C5-O6 -3°; C3-C4-C7-O8 -145°; C4-C7-N9-O10 40° | 15.6
5: C1-C2-C3-C4 -41°; C3-C4-C5-O6 177°; C3-C4-C7-O8 -60°; C4-C7-N9-O10 157° | 17.4

**C=C/C=C(\C=O)C(=O)[N+](=O)[O-]**

1: C1-C2-C3-C4 180°; C3-C4-C5-O6 0°; C3-C4-C7-O8 -179°; C4-C7-N9-O10 89° | 0.0
2: C1-C2-C3-C4 -180°; C3-C4-C5-O6 -18°; C3-C4-C7-O8 -11°; C4-C7-N9-O10 -46° | 5.6
3: C1-C2-C3-C4 180°; C3-C4-C5-O6 161°; C3-C4-C7-O8 -28°; C4-C7-N9-O10 142° | 7.3
4: C1-C2-C3-C4 -41°; C3-C4-C5-O6 152°; C3-C4-C7-O8 -28°; C4-C7-N9-O10 145° | 18.3